Conformers (calculated, isolated molecules, atoms numbered as in the SMILES, hydrogens last, machine-learned potential, ±0.1 kcal/mol)

**CNc1cccc(CN(C(N)=O)c2nc(C)sc2N)c1**

conformer  shape                                                                                                                              energy above the lowest (kcal/mol)
1          C1-N2-C3-C4 -18°; C6-C7-C8-N9 152°; C7-C8-N9-C10 -74°; C8-N9-C10-N11 1°; N9-C10-N11-H30 33°; hydrogen bond N19-H···O12 1.95 Å      0.00
2          C1-N2-C3-C4 -166°; C6-C7-C8-N9 -135°; C7-C8-N9-C10 69°; C8-N9-C10-N11 -2°; N9-C10-N11-H30 -170°; hydrogen bond N19-H···O12 1.94 Å  0.17
3          C1-N2-C3-C4 165°; C6-C7-C8-N9 26°; C7-C8-N9-C10 77°; C8-N9-C10-N11 -3°; N9-C10-N11-H30 -169°; hydrogen bond N19-H···O12 1.95 Å     0.83
4          C1-N2-C3-C4 -18°; C6-C7-C8-N9 -113°; C7-C8-N9-C10 -100°; C8-N9-C10-N11 -176°; N9-C10-N11-H30 167°                                  1.17
5          C1-N2-C3-C4 165°; C6-C7-C8-N9 42°; C7-C8-N9-C10 69°; C8-N9-C10-N11 -1°; N9-C10-N11-H30 -35°; hydrogen bond N19-H···O12 1.93 Å      1.23

**C[C@@H](Cl)c1nscc1[Si](C)(C)C**

conformer  shape                                 energy above the lowest (kcal/mol)
1          C1-C2-C4-N5 -10°; C7-C8-Si9-C10 149°  0.00
2          C1-C2-C4-N5 -34°; C7-C8-Si9-C10 114°  0.42
3          C1-C2-C4-N5 -25°; C7-C8-Si9-C10 12°   0.58
4          C1-C2-C4-N5 100°; C7-C8-Si9-C10 97°   1.36
5          C1-C2-C4-N5 128°; C7-C8-Si9-C10 138°  2.46